## Computed enthalpies of isomers (isolated molecules, 298.15 K)

### C7H10O3 (±0.2 kcal/mol)

isomer: ΔH relative to the lowest isomer listed (kcal/mol)
O=C1[C@H](O)CC[C@H]1[C@@H]1CO1: 0.0
O=C1[C@H](O)CC[C@H]1[C@H]1CO1: 0.3
O=C1[C@@H](O)CC[C@H]1[C@H]1CO1: 0.9
O=C1[C@@H](O)CC[C@H]1[C@@H]1CO1: 1.0

### C8H13NO2 (±0.5 kcal/mol)

NC(=O)C/C(O)=C/C1CCC1: 0.0
COC(=O)/C=C/C=N/C(C)C: 2.6
NCC(=O)/C=C(\O)C1CCC1: 7.3
C=CO[C@H](/C=C/C)NC(C)=O: 8.2

### C12H16N4O4S2 (±0.9 kcal/mol)

C[C@H](CS(=O)(=O)Nc1cccc(S(C)(=O)=O)c1)c1c[nH]nn1: 0.0
N#Cc1cc(S[C@H]2CN[C@@H]2NS(=O)(=O)C2CCOCC2)no1: 49.5
CC(C)(c1ccsc1Cn1nccn1)[C@H]([N+](=O)[O-])S(C)(=O)=O: 69.3

### C7H8N4 (±0.2 kcal/mol)

c1nnc2c(n1)N[C@H]1CC[C@@H]21: 0.0
c1nnc2c(n1)N[C@H]1CC[C@H]21: 28.3

### C7H14N2O (±0.5 kcal/mol)

C=CC[C@H](N)C(=O)NCC: 0.0
CC(=O)N[C@H]1N[C@H]1C(C)C: 7.5

### C10H7N3O5 (±0.8 kcal/mol)

O=C1CC(=O)N(c2ccc([N+](=O)[O-])cc2)C(=O)N1: 0.0
C#C[C@](C(N)=O)(c1ccc(C(=O)O)cn1)[N+](=O)[O-]: 56.2

### C6H11NO (±0.4 kcal/mol)

C=CC[C@H](C)C(N)=O: 0.0
C=C[C@H](C)CC(N)=O: 0.1
C[C@H](C#N)CCCO: 8.1
COCC[C@H](C)C#N: 16.9
CN(C)C#CCCO: 58.0
C#CCC[N+](C)(C)[O-]: 99.4

### C6H10N4OS (±0.5 kcal/mol)

CSc1cn(C(N)=O)cc1NN: 0.0
CN(C)[C@H](O)Sc1nccnn1: 27.9